Calculated electron affinities of radicals (isolated molecules, 298.15 K, machine-learned potential, ±1.9 kJ/mol)

{"radical": "CCCOC(=O)[CH]N", "anion": "CCCOC(=O)[CH-]N", "electron_affinity_kj_per_mol": 98.4}
{"radical": "CCCOC(=O)C[NH]", "anion": "CCCOC(=O)C[NH-]", "electron_affinity_kj_per_mol": 106.4}
{"radical": "C=Cn1cc(C[NH])nn1", "anion": "C=Cn1cc(C[NH-])nn1", "electron_affinity_kj_per_mol": 120.6}
{"radical": "[S]C1C=CNC=C1", "anion": "[S-]C1C=CNC=C1", "electron_affinity_kj_per_mol": 192.3}
{"radical": "CC(N)CC[S]", "anion": "CC(N)CC[S-]", "electron_affinity_kj_per_mol": 209.4}
{"radical": "C=C[C](C=O)SC", "anion": "C=C[C-](C=O)SC", "electron_affinity_kj_per_mol": 213.8}
{"radical": "CC(Br)CC[S]", "anion": "CC(Br)CC[S-]", "electron_affinity_kj_per_mol": 226.1}
{"radical": "CC#C[SiH2][CH]C=O", "anion": "CC#C[SiH2][CH-]C=O", "electron_affinity_kj_per_mol": 235.8}
{"radical": "[NH]C(=O)c1cocc1F", "anion": "[NH-]C(=O)c1cocc1F", "electron_affinity_kj_per_mol": 302.8}
{"radical": "NC(F)C(=O)[N]CBr", "anion": "NC(F)C(=O)[N-]CBr", "electron_affinity_kj_per_mol": 358.9}